**Conformers, computed (gas phase, atoms numbered as in the SMILES, hydrogens last, machine-learned potential, ±0.4 kJ/mol)**

C[C@H]1[C@@H](NO)CCN1/C=N\O:

conformer	shape	ΔE (kJ/mol)
1	C2-C3-N4-O5 -56°; C3-N4-O5-H18 -125°; C7-N8-C9-N10 26°; C9-N10-O11-H24 180°	0.00
2	C2-C3-N4-O5 -55°; C3-N4-O5-H18 -125°; C7-N8-C9-N10 -177°; C9-N10-O11-H24 179°	1.46
3	C2-C3-N4-O5 170°; C3-N4-O5-H18 125°; C7-N8-C9-N10 41°; C9-N10-O11-H24 178°	2.03
4	C2-C3-N4-O5 -172°; C3-N4-O5-H18 -128°; C7-N8-C9-N10 37°; C9-N10-O11-H24 177°	3.99
5	C2-C3-N4-O5 178°; C3-N4-O5-H18 126°; C7-N8-C9-N10 26°; C9-N10-O11-H24 -180°	5.01

C[C@H]1[C@H](NO)CN[C@H]2NCC[C@@]21/N=N/c1nncc(C(N)=O)n1:

conformer	shape	ΔE (kJ/mol)
1	C2-C3-N4-O5 167°; C3-N4-O5-H30 125°; C11-C12-N13-N14 -17°; N13-N14-C15-N16 139°; C18-C19-C20-N21 178°; C1 on C2 equatorial; N4 on C3 equatorial; N9 on C8 equatorial; C11 on C12 equatorial; N13 on C12 axial	0.00
2	C2-C3-N4-O5 -69°; C3-N4-O5-H30 127°; C11-C12-N13-N14 -15°; N13-N14-C15-N16 -138°; C18-C19-C20-N21 -180°; C1 on C2 equatorial; N4 on C3 equatorial; N9 on C8 equatorial; C11 on C12 equatorial; N13 on C12 axial	0.54
3	C2-C3-N4-O5 -70°; C3-N4-O5-H30 128°; C11-C12-N13-N14 5°; N13-N14-C15-N16 -43°; C18-C19-C20-N21 -179°; C1 on C2 equatorial; N4 on C3 equatorial; N9 on C8 equatorial; C11 on C12 equatorial; N13 on C12 axial	1.21
4	C2-C3-N4-O5 165°; C3-N4-O5-H30 126°; C11-C12-N13-N14 25°; N13-N14-C15-N16 -140°; C18-C19-C20-N21 179°; C1 on C2 equatorial; N4 on C3 equatorial; N9 on C8 equatorial; C11 on C12 equatorial; N13 on C12 axial	1.86

C[C@H]1[C@@H](NO)COCC[C@@H]1Nc1ccsc1:

conformer	shape	ΔE (kJ/mol)
1	C2-C3-N4-O5 -168°; C3-N4-O5-H23 126°; C9-C10-N11-C12 65°; C10-N11-C12-C13 -164°; hydrogen bond N4-H···O7 2.27 Å	0.00
2	C2-C3-N4-O5 -83°; C3-N4-O5-H23 122°; C9-C10-N11-C12 178°; C10-N11-C12-C13 -47°	4.75
3	C2-C3-N4-O5 -40°; C3-N4-O5-H23 -124°; C9-C10-N11-C12 66°; C10-N11-C12-C13 -166°	6.84
4	C2-C3-N4-O5 -57°; C3-N4-O5-H23 -126°; C9-C10-N11-C12 60°; C10-N11-C12-C13 40°	8.50
5	C2-C3-N4-O5 -163°; C3-N4-O5-H23 -125°; C9-C10-N11-C12 -57°; C10-N11-C12-C13 161°	10.90